**Acidities (calculated, isolated molecules, 298.15 K, ±1.8 kJ/mol)**

**CS(=O)(=O)C1CS1**

ion formed,atom,deprotonation enthalpy (kJ/mol)
[CH2-]S(=O)(=O)C1CS1,C,1508.4
CS(=O)(=O)[C-]1CS1,C,1514.1

**CS(=O)C1CS1**

ion formed,atom,deprotonation enthalpy (kJ/mol)
CS(=O)[C-]1CS1,C,1532.1
[CH2-]S(=O)C1CS1,C,1548.3

**N#CC1CS1**

ion formed,atom,deprotonation enthalpy (kJ/mol)
N#C[C-]1CS1,C,1520.6

**NC(=O)C1CS1**

ion formed,atom,deprotonation enthalpy (kJ/mol)
[NH-]C(=O)C1CS1,N,1488.6
NC(=O)[C-]1CS1,C,1563.6